Heats of reaction, computed (isolated molecules, 298.15 K, from a machine-learned potential, ±0.03 eV)

reaction: type | heat of reaction (eV) | Gibbs energy of reaction (eV)
CC(=O)c1cc(O)on1 + hydroxylamine (NO) ⇌ CC(=NO)c1cc(O)on1 + water (O): oxime formation | -0.544 | -0.470
CC(=O)c1cc(O)on1 + methylamine (CN) ⇌ CN=C(C)c1cc(O)on1 + water (O): imine formation with methylamine | -0.118 | -0.068
CC(=O)c1cc(S)on1 + water (O) ⇌ CC(O)(O)c1cc(S)on1: hydration of the carbonyl group | -0.149 | 0.366
CC(=O)c1cc(S)on1 + hydrogen ([H][H]) ⇌ CC(O)c1cc(S)on1: hydrogenation of the C=O bond | -0.608 | -0.217
CC(=O)c1ccon1 + hydroxylamine (NO) ⇌ CC(=NO)c1ccon1 + water (O): oxime formation | -0.534 | -0.463
CC(C)(C)c1ccno1 + nitric acid (O[N+](=O)[O-]) ⇌ CC(C)(C)c1cc([N+](=O)[O-])no1 + water (O): nitration of the aromatic ring with nitric acid | -0.976 | -0.920
CC(C)(C)c1ccno1 + chlorine (ClCl) ⇌ CC(C)(C)c1oncc1Cl + hydrogen chloride (Cl): chlorination of the aromatic ring | -1.030 | -0.997
CC(C)c1cc(F)on1 + methane (C) ⇌ propane (CCC) + Cc1cc(F)on1: exchange of groups with methane | 0.169 | 0.091
CC(C)c1cc(F)on1 + nitric acid (O[N+](=O)[O-]) ⇌ CC(C)c1noc(F)c1[N+](=O)[O-] + water (O): nitration of the aromatic ring with nitric acid | -0.945 | -0.867
CC(C)c1cc(O)no1 + nitric acid (O[N+](=O)[O-]) ⇌ CC(C)c1onc(O)c1[N+](=O)[O-] + water (O): nitration of the aromatic ring with nitric acid | -1.166 | -1.080
CC(C)c1cc(O)no1 + chlorine (ClCl) ⇌ CC(CCl)c1cc(O)no1 + hydrogen chloride (Cl): chlorination of a saturated carbon | -1.214 | -1.183
CC(C)c1ccno1 + chlorine (ClCl) ⇌ CC(C)c1cc(Cl)no1 + hydrogen chloride (Cl): chlorination of the aromatic ring | -1.154 | -1.130
CC(C)c1ccno1 + nitric acid (O[N+](=O)[O-]) ⇌ CC(C)c1oncc1[N+](=O)[O-] + water (O): nitration of the aromatic ring with nitric acid | -1.122 | -1.052
CCc1cc(Br)no1 + nitric acid (O[N+](=O)[O-]) ⇌ CCc1onc(Br)c1[N+](=O)[O-] + water (O): nitration of the aromatic ring with nitric acid | -0.980 | -0.907
CCc1cc(Br)no1 + chlorine (ClCl) ⇌ CCc1onc(Br)c1Cl + hydrogen chloride (Cl): chlorination of the aromatic ring | -1.073 | -1.055